Molecules relaxed and distorted: computed positions (pm); atoms in the order of the SMILES, hydrogens last

CC(=O)N[C@H]1C[C@H]1F

433 zJ higher:
atom	x (pm)	y (pm)	z (pm)
C1	221.7	-7.7	-152.5
C2	144.1	-19.6	-23.8
O3	198.1	-22.2	85.2
N4	9.0	-29.8	-37.1
C5	-74.1	-44.3	77.2
C6	-131.0	80.3	142.0
C7	-194.3	9.5	46.4
F8	-254.1	36.4	-64.4
H9	295.9	70.7	-140.8
H10	158.6	14.0	-238.4
H11	274.3	-101.3	-170.0
H12	-33.8	-26.3	-127.8
H13	-49.3	-127.6	141.4
H14	-101.9	173.4	96.0
H15	-145.0	81.8	249.0
H16	-295.0	-68.9	104.4

Relaxed:
atom	x (pm)	y (pm)	z (pm)
C1	221.7	-7.7	-152.5
C2	144.1	-19.6	-23.8
O3	198.1	-22.2	85.2
N4	9.0	-29.8	-37.1
C5	-74.1	-44.3	77.2
C6	-131.0	80.3	142.0
C7	-217.6	-8.5	59.8
F8	-254.1	36.4	-64.4
H9	295.9	70.7	-140.8
H10	158.6	14.0	-238.4
H11	274.3	-101.3	-170.0
H12	-33.8	-26.3	-127.8
H13	-49.3	-127.6	141.4
H14	-101.9	173.4	96.0
H15	-145.0	81.8	249.0
H16	-295.0	-68.9	104.4

O/N=C\CC(F)F

164 zJ higher:
atom	x (pm)	y (pm)	z (pm)
O1	-168.8	102.7	-16.0
N2	-166.8	-23.9	-79.1
C3	-59.5	-68.2	-92.3
C4	70.1	3.3	-47.4
C5	92.6	-3.6	108.7
F6	202.1	63.4	135.6
F7	106.7	-126.2	143.7
H8	-267.0	132.0	-18.6
H9	-47.6	-177.8	-121.8
H10	59.9	103.2	-73.7
H11	160.8	-41.3	-94.5
H12	9.5	37.9	159.4

Relaxed:
atom	x (pm)	y (pm)	z (pm)
O1	-172.1	104.1	-20.0
N2	-172.8	-25.6	-73.7
C3	-54.2	-71.1	-84.8
C4	70.7	2.1	-46.5
C5	93.0	-2.3	102.7
F6	207.2	64.5	133.5
F7	110.4	-131.2	142.8
H8	-265.2	126.8	-19.9
H9	-49.2	-171.6	-124.3
H10	63.2	106.5	-76.1
H11	157.6	-42.8	-94.1
H12	11.4	40.4	160.4

OC[C@H](CC1CC1)OC(F)(F)F

949 zJ higher:
atom	x (pm)	y (pm)	z (pm)
O1	139.7	-227.4	104.5
C2	48.9	-126.6	141.3
C3	41.1	9.5	69.4
C4	31.9	-8.2	-98.0
C5	-115.0	-78.3	-111.5
C6	-168.8	-29.5	-232.1
C7	-212.7	22.2	-99.4
O8	186.6	77.5	96.2
C9	187.4	181.1	140.1
F10	117.5	188.3	272.5
F11	308.0	233.4	158.9
F12	113.6	267.6	73.1
H13	231.3	-173.9	100.5
H14	67.0	-103.7	251.5
H15	-60.8	-173.7	131.5
H16	-21.1	70.5	104.8
H17	22.2	90.6	-118.6
H18	118.8	-78.3	-123.0
H19	-122.1	-164.6	-86.5
H20	-127.7	48.8	-288.6
H21	-243.7	-82.0	-301.9
H22	-220.6	113.2	-70.7
H23	-312.1	-20.6	-76.5

Relaxed:
atom	x (pm)	y (pm)	z (pm)
O1	143.3	-218.1	95.5
C2	47.9	-126.2	144.3
C3	48.4	3.8	66.7
C4	27.0	-11.2	-82.7
C5	-107.6	-69.8	-115.4
C6	-178.7	-25.3	-239.6
C7	-229.5	17.7	-104.8
O8	180.5	62.4	86.6
C9	181.8	183.4	142.4
F10	127.5	184.4	265.0
F11	307.1	224.0	152.6
F12	113.8	274.0	70.7
H13	230.0	-177.9	105.6
H14	64.4	-104.1	250.0
H15	-49.5	-173.7	134.3
H16	-26.9	70.5	108.9
H17	35.8	87.7	-128.0
H18	106.9	-73.2	-123.4
H19	-120.9	-173.8	-88.5
H20	-129.8	49.2	-300.7
H21	-236.1	-98.4	-294.4
H22	-214.2	120.8	-76.4
H23	-321.4	-26.1	-68.9

C=CC/C=C\COS(C)(=O)=O

Relaxed:
atom	x (pm)	y (pm)	z (pm)
C1	252.8	101.8	-8.5
C2	223.9	4.1	-94.4
C3	94.7	-4.7	-170.6
C4	18.9	-128.1	-131.1
C5	-106.9	-135.7	-86.7
C6	-201.4	-21.1	-72.9
O7	-236.4	2.7	66.5
S8	-144.6	98.0	153.0
C9	-28.0	-12.6	224.1
O10	-228.3	147.8	256.2
O11	-75.1	187.2	65.6
H12	182.3	181.6	10.8
H13	347.1	103.6	44.3
H14	295.5	-75.7	-111.1
H15	116.7	-10.0	-277.7
H16	36.4	85.5	-153.1
H17	75.1	-220.8	-137.6
H18	-146.2	-232.6	-58.3
H19	-162.9	71.1	-114.9
H20	-297.2	-44.1	-118.8
H21	31.2	-57.1	144.7
H22	-82.3	-87.8	280.6
H23	34.8	47.0	289.8

553 zJ higher:
atom	x (pm)	y (pm)	z (pm)
C1	253.9	104.9	-19.5
C2	233.3	1.4	-88.7
C3	87.9	-8.8	-178.5
C4	14.3	-120.6	-127.8
C5	-114.4	-150.2	-98.9
C6	-210.0	-39.7	-68.6
O7	-245.7	1.5	71.1
S8	-152.6	81.2	164.0
C9	-25.2	-16.1	215.4
O10	-219.5	150.1	261.3
O11	-82.0	178.8	73.8
H12	179.4	180.3	5.4
H13	344.5	98.6	52.1
H14	299.0	-80.8	-102.5
H15	121.0	-1.0	-284.7
H16	27.9	80.0	-148.2
H17	66.3	-216.7	-135.0
H18	-152.8	-238.7	-73.6
H19	-167.4	72.9	-110.7
H20	-302.2	-57.1	-117.5
H21	28.0	-59.1	133.2
H22	-85.7	-90.6	287.9
H23	44.1	52.9	282.2

C=C(CO/C=C\CN)c1ccc(C#N)cc1

Relaxed:
atom	x (pm)	y (pm)	z (pm)
C1	-25.3	123.2	-296.3
C2	28.7	44.2	-202.7
C3	178.6	30.9	-193.6
O4	226.4	38.4	-60.1
C5	200.5	158.8	-0.2
C6	170.4	167.8	129.2
C7	149.3	50.3	220.0
N8	11.3	33.7	266.3
C9	-53.6	-34.7	-108.5
C10	-6.0	-154.4	-54.1
C11	-83.8	-229.3	32.8
C12	-211.1	-184.5	68.1
C13	-292.0	-261.1	158.3
N14	-358.3	-323.2	230.2
C15	-259.3	-64.1	16.5
C16	-180.6	9.9	-70.2
H17	37.5	181.9	-361.8
H18	-132.1	129.6	-311.2
H19	225.4	108.1	-255.2
H20	211.4	-66.2	-230.3
H21	209.4	245.5	-64.8
H22	156.6	267.3	169.8
H23	178.8	-41.0	168.5
H24	212.8	59.2	308.3
H25	-17.1	114.1	321.0
H26	-50.6	30.5	186.2
H27	93.0	-189.6	-79.2
H28	-46.1	-321.6	74.4
H29	-357.1	-28.6	45.8
H30	-217.2	104.7	-107.1

549 zJ higher:
atom	x (pm)	y (pm)	z (pm)
C1	-21.4	123.7	-302.4
C2	28.2	44.0	-204.0
C3	175.4	24.6	-190.4
O4	227.9	39.6	-61.9
C5	201.6	154.1	-2.7
C6	172.7	171.4	125.0
C7	151.3	50.1	214.3
N8	9.8	37.2	275.0
C9	-54.3	-46.8	-112.9
C10	-7.9	-157.0	-50.8
C11	-84.8	-221.5	33.1
C12	-210.8	-192.5	61.3
C13	-289.7	-257.0	152.7
N14	-359.9	-323.5	238.2
C15	-265.8	-67.8	17.2
C16	-178.9	7.2	-69.4
H17	35.5	175.0	-360.8
H18	-128.4	126.2	-319.5
H19	224.0	105.0	-255.9
H20	211.5	-63.6	-235.0
H21	211.6	243.7	-64.1
H22	146.8	263.9	166.7
H23	178.8	-37.7	172.8
H24	217.5	59.0	307.6
H25	-12.0	110.2	321.6
H26	-53.4	35.4	189.3
H27	95.3	-186.5	-82.9
H28	-49.9	-318.8	84.9
H29	-351.2	-27.1	46.9
H30	-212.9	107.5	-112.6

C#CC[C@H]1CC[C@H](C(=O)O)C1

Relaxed:
atom	x (pm)	y (pm)	z (pm)
C1	368.8	37.2	-76.5
C2	289.4	49.0	13.4
C3	190.8	62.6	120.6
C4	46.9	40.1	73.8
C5	-0.4	134.5	-36.2
C6	-129.7	70.4	-87.5
C7	-113.5	-82.5	-59.5
C8	-228.3	-129.3	25.5
O9	-224.8	-153.6	143.4
O10	-342.6	-137.6	-46.2
C11	21.0	-97.3	12.3
H12	439.9	27.0	-154.7
H13	199.8	162.2	164.3
H14	214.8	-8.7	199.7
H15	-18.2	51.5	160.9
H16	74.9	137.0	-115.3
H17	-15.6	236.6	-1.4
H18	-215.6	109.5	-32.9
H19	-147.5	89.8	-193.0
H20	-117.0	-138.8	-152.5
H21	-411.6	-163.9	16.0
H22	19.5	-177.2	86.1
H23	99.1	-118.7	-60.8

44 zJ higher:
atom	x (pm)	y (pm)	z (pm)
C1	368.8	37.2	-76.5
C2	289.4	49.0	13.4
C3	188.3	69.7	112.7
C4	46.9	40.1	73.8
C5	-0.4	134.5	-36.2
C6	-129.7	70.4	-87.5
C7	-113.5	-82.5	-59.5
C8	-228.3	-129.3	25.5
O9	-224.8	-153.6	143.4
O10	-342.6	-137.6	-46.2
C11	21.0	-97.3	12.3
H12	439.9	27.0	-154.7
H13	199.8	162.2	164.3
H14	214.8	-8.7	199.7
H15	-18.2	51.5	160.9
H16	74.9	137.0	-115.3
H17	-15.6	236.6	-1.4
H18	-215.6	109.5	-32.9
H19	-147.5	89.8	-193.0
H20	-117.0	-138.8	-152.5
H21	-411.6	-163.9	16.0
H22	19.5	-177.2	86.1
H23	99.1	-118.7	-60.8